## Reaction thermochemistry (calculated, isolated molecules, 298.15 K, ±0.5 kcal/mol)

reaction,type,ΔH (kcal/mol)
CC(Cl)c1ccccc1 + ClCl = CC(Cl)c1ccc(Cl)cc1 + Cl,chlorination of the aromatic ring,-29.2
CC(Cl)c1ccco1 = C=Cc1ccco1 + Cl,loss of hydrogen chloride,12.2
CC(Cl)c1ccncc1 + C = CCCl + Cc1ccncc1,exchange of groups with methane,3.0
CC([SiH3])Cl = C=C[SiH3] + Cl,loss of hydrogen chloride,14.8
CCC(Cl)B(O)O + ClCl = CC(Cl)C(Cl)B(O)O + Cl,chlorination of a saturated carbon,-30.4
CCC(Cl)Br + C = CC + CC(Cl)Br,exchange of groups with methane,3.0